Bond dissociation enthalpies, computed (isolated molecules, 298.15 K, ±0.6 kcal/mol)

**CC(=O)c1ccc2c(C=O)c[nH]c2c1**

bond: radicals formed; bond dissociation enthalpy (kcal/mol)
- C-C: [CH3] + O=[C]c1ccc2c(C=O)c[nH]c2c1; 85.2
- C-C: C[C]=O + O=Cc1c[nH]c2c[c]ccc12; 99.1
- C-C: CC(=O)c1ccc2[c]c[nH]c2c1 + [CH]=O; 108.5
- C-H: [CH2]C(=O)c1ccc2c(C=O)c[nH]c2c1 + [H]; 96.7
- C-H: CC(=O)c1[c]cc2c(C=O)c[nH]c2c1 + [H]; 112.2
- C-H: CC(=O)c1c[c]c2c(C=O)c[nH]c2c1 + [H]; 114.7
- C-H: CC(=O)c1ccc2c([C]=O)c[nH]c2c1 + [H]; 90.2
- C-H: CC(=O)c1ccc2c(C=O)[c][nH]c2c1 + [H]; 119.5
- N-H: CC(=O)c1ccc2c(c1)[N]C=C2C=O + [H]; 95.9
- C-H: CC(=O)c1[c]c2[nH]cc(C=O)c2cc1 + [H]; 113.6

**CC(=O)c1ccc2c(CN)c[nH]c2c1**

- C-C: [CH3] + NCc1c[nH]c2cc([C]=O)ccc12; 84.5
- C-C: C[C]=O + NCc1c[nH]c2c[c]ccc12; 99.5
- C-C: CC(=O)c1ccc2[c]c[nH]c2c1 + [CH2]N; 102.8
- C-N: [CH2]c1c[nH]c2cc(C(C)=O)ccc12 + [NH2]; 73.1
- C-H: [CH2]C(=O)c1ccc2c(CN)c[nH]c2c1 + [H]; 96.7
- C-H: CC(=O)c1[c]cc2c(CN)c[nH]c2c1 + [H]; 112.0
- C-H: CC(=O)c1c[c]c2c(CN)c[nH]c2c1 + [H]; 112.9
- C-H: CC(=O)c1ccc2c([CH]N)c[nH]c2c1 + [H]; 82.2
- N-H: CC(=O)c1ccc2c(C[NH])c[nH]c2c1 + [H]; 100.5
- C-H: CC(=O)c1ccc2c(CN)[c][nH]c2c1 + [H]; 119.1
- N-H: CC(=O)c1ccc2c(c1)[N]C=C2CN + [H]; 91.9
- C-H: CC(=O)c1[c]c2[nH]cc(CN)c2cc1 + [H]; 113.0

**CC(=O)c1ccc2c(CO)c[nH]c2c1**

- C-C: [CH3] + O=[C]c1ccc2c(CO)c[nH]c2c1; 84.9
- C-C: C[C]=O + OCc1c[nH]c2c[c]ccc12; 99.3
- C-C: CC(=O)c1ccc2[c]c[nH]c2c1 + [CH2]O; 107.1
- C-O: [CH2]c1c[nH]c2cc(C(C)=O)ccc12 + [OH]; 81.7
- C-H: [CH2]C(=O)c1ccc2c(CO)c[nH]c2c1 + [H]; 96.7
- C-H: CC(=O)c1[c]cc2c(CO)c[nH]c2c1 + [H]; 112.2
- C-H: CC(=O)c1c[c]c2c(CO)c[nH]c2c1 + [H]; 113.9
- C-H: CC(=O)c1ccc2c([CH]O)c[nH]c2c1 + [H]; 85.2
- O-H: CC(=O)c1ccc2c(C[O])c[nH]c2c1 + [H]; 106.4
- C-H: CC(=O)c1ccc2c(CO)[c][nH]c2c1 + [H]; 119.2
- N-H: CC(=O)c1ccc2c(c1)[N]C=C2CO + [H]; 93.1
- C-H: CC(=O)c1[c]c2[nH]cc(CO)c2cc1 + [H]; 113.2

**CC(=O)c1ccc2c(N(C)C)c[nH]c2c1**

- C-C: [CH3] + CN(C)c1c[nH]c2cc([C]=O)ccc12; 84.4
- C-C: C[C]=O + CN(C)c1c[nH]c2c[c]ccc12; 99.5
- C-N: CC(=O)c1ccc2[c]c[nH]c2c1 + C[N]C; 99.8
- C-N: C[N]c1c[nH]c2cc(C(C)=O)ccc12 + [CH3]; 65.0
- C-H: [CH2]C(=O)c1ccc2c(N(C)C)c[nH]c2c1 + [H]; 96.7
- C-H: CC(=O)c1[c]cc2c(N(C)C)c[nH]c2c1 + [H]; 112.2
- C-H: CC(=O)c1c[c]c2c(N(C)C)c[nH]c2c1 + [H]; 112.5
- C-H: [CH2]N(C)c1c[nH]c2cc(C(C)=O)ccc12 + [H]; 92.1
- C-H: CC(=O)c1ccc2c(N(C)C)[c][nH]c2c1 + [H]; 110.0
- N-H: CC(=O)c1ccc2c(c1)[N]C=C2N(C)C + [H]; 80.5
- C-H: CC(=O)c1[c]c2[nH]cc(N(C)C)c2cc1 + [H]; 113.0

**CC(=O)c1ccc2c(N)c[nH]c2c1**

- C-C: [CH3] + Nc1c[nH]c2cc([C]=O)ccc12; 84.4
- C-C: C[C]=O + Nc1c[nH]c2c[c]ccc12; 99.4
- C-N: CC(=O)c1ccc2[c]c[nH]c2c1 + [NH2]; 106.7
- C-H: [CH2]C(=O)c1ccc2c(N)c[nH]c2c1 + [H]; 96.7
- C-H: CC(=O)c1[c]cc2c(N)c[nH]c2c1 + [H]; 112.3
- C-H: CC(=O)c1c[c]c2c(N)c[nH]c2c1 + [H]; 113.1
- N-H: CC(=O)c1ccc2c([NH])c[nH]c2c1 + [H]; 83.8
- C-H: CC(=O)c1ccc2c(N)[c][nH]c2c1 + [H]; 110.9
- N-H: CC(=O)c1ccc2c(c1)[N]C=C2N + [H]; 80.6
- C-H: CC(=O)c1[c]c2[nH]cc(N)c2cc1 + [H]; 113.0

**CC(=O)c1ccc2c(S(C)(=O)=O)c[nH]c2c1**

- C-C: [CH3] + CS(=O)(=O)c1c[nH]c2cc([C]=O)ccc12; 85.3
- C-C: C[C]=O + CS(=O)(=O)c1c[nH]c2c[c]ccc12; 99.0
- C-S: CC(=O)c1ccc2[c]c[nH]c2c1 + C[S](=O)=O; 91.7
- C-S: CC(=O)c1ccc2c([S](=O)=O)c[nH]c2c1 + [CH3]; 72.4
- C-H: [CH2]C(=O)c1ccc2c(S(C)(=O)=O)c[nH]c2c1 + [H]; 96.7
- C-H: CC(=O)c1[c]cc2c(S(C)(=O)=O)c[nH]c2c1 + [H]; 112.4
- C-H: CC(=O)c1c[c]c2c(S(C)(=O)=O)c[nH]c2c1 + [H]; 114.7
- C-H: [CH2]S(=O)(=O)c1c[nH]c2cc(C(C)=O)ccc12 + [H]; 103.9
- C-H: CC(=O)c1ccc2c(S(C)(=O)=O)[c][nH]c2c1 + [H]; 121.4
- N-H: CC(=O)c1ccc2c(c1)[N]C=C2S(C)(=O)=O + [H]; 97.8
- C-H: CC(=O)c1[c]c2[nH]cc(S(C)(=O)=O)c2cc1 + [H]; 113.6